Calculated positions (Å) and forces (eV/Å, ±0.009), one bond to hydrogen stretched or pressed. Atoms in the order of the SMILES, hydrogens last

molecule,bond,relaxed length (Å),length (Å),"force on H, away from its neighbour (eV/Å)",energy above the relaxed shape (eV)
O=[N+]([O-])c1ccc(C2=CCC[C@H]2O)cc1,C5–H16,1.079,1.187,-2.877,0.173
CP(C)C(=O)/C=C\[C@H](O)C(N)=O,C1–H13,1.090,1.199,-2.625,0.159
C#C[C@H]1C[C@H]1CC(C)=O,C4–H13,1.079,0.949,6.757,0.388

O=[N+]([O-])c1ccc(C2=CCC[C@H]2O)cc1

{"atoms": ["O", "N", "O", "C", "C", "C", "C", "C", "C", "C", "C", "C", "O", "C", "C", "H", "H", "H", "H", "H", "H", "H", "H", "H", "H", "H"],
 "positions": [[-0.163, 0.433, 5.278], [-1.097, 0.239, 4.514], [-2.263, 0.112, 4.857], [-0.797, 0.152, 3.081], [0.514, 0.293, 2.659], [0.789, 0.21, 1.302], [-0.235, -0.011, 0.374], [0.073, -0.104, -1.059], [-0.777, 0.065, -2.085], [-0.11, -0.098, -3.421], [1.255, -0.696, -3.047], [1.478, -0.319, -1.579], [2.274, 0.856, -1.408], [-1.548, -0.157, 0.841], [-1.838, -0.074, 2.191], [1.371, 0.487, 3.457], [1.803, 0.342, 0.952], [-1.822, 0.328, -1.983], [-0.678, -0.745, -4.089], [-0.022, 0.868, -3.927], [1.206, -1.781, -3.129], [2.078, -0.346, -3.665], [2.018, -1.093, -1.036], [1.757, 1.605, -1.712], [-2.346, -0.359, 0.141], [-2.843, -0.19, 2.564]],
 "forces": [[-0.06, -0.007, 0.009], [0.08, 0.008, 0.023], [-0.035, -0.003, 0.008], [0.075, 0.032, 0.111], [1.959, 0.44, 1.76], [0.11, 0.024, 0.034], [-0.032, -0.01, -0.026], [-0.019, 0.01, 0.002], [0.002, -0.004, 0.026], [-0.015, 0.025, 0.002], [0.032, -0.001, -0.008], [0.019, 0.012, 0.008], [0.016, -0.049, 0.01], [0.016, -0.003, 0.002], [0.007, -0.011, -0.028], [-2.096, -0.472, -1.914], [-0.012, -0.006, 0.0], [0.0, -0.001, -0.002], [-0.008, -0.007, -0.007], [0.004, -0.012, 0.0], [-0.006, -0.003, 0.001], [-0.003, 0.002, -0.002], [0.0, -0.003, 0.003], [-0.021, 0.036, -0.016], [-0.009, 0.0, -0.009], [-0.001, 0.002, 0.009]]}

CP(C)C(=O)/C=C\[C@H](O)C(N)=O

{"atoms": ["C", "P", "C", "C", "O", "C", "C", "C", "O", "C", "N", "O", "H", "H", "H", "H", "H", "H", "H", "H", "H", "H", "H", "H"],
 "positions": [[1.635, -1.015, -2.484], [0.338, -2.044, -1.683], [-1.108, -1.71, -2.747], [-0.094, -0.931, -0.27], [-1.254, -0.587, -0.067], [1.017, -0.552, 0.623], [1.062, 0.581, 1.34], [0.04, 1.681, 1.392], [0.695, 2.916, 1.492], [-0.872, 1.519, 2.62], [-1.725, 0.486, 2.579], [-0.772, 2.312, 3.542], [1.266, 0.109, -2.679], [2.531, -0.997, -1.867], [1.892, -1.476, -3.436], [-1.242, -0.645, -2.928], [-0.973, -2.229, -3.695], [-2.0, -2.098, -2.264], [1.873, -1.215, 0.634], [1.945, 0.791, 1.931], [-0.59, 1.658, 0.499], [0.455, 3.251, 2.37], [-2.361, 0.358, 3.343], [-1.793, -0.065, 1.735]],
 "forces": [[-0.797, 2.238, -0.333], [-0.02, 0.068, -0.026], [0.028, -0.02, -0.008], [-0.015, -0.009, 0.025], [0.022, -0.006, -0.015], [0.003, 0.018, -0.007], [-0.018, 0.001, -0.012], [-0.009, -0.015, -0.013], [0.01, -0.015, -0.035], [0.019, 0.02, 0.017], [0.022, -0.003, -0.044], [-0.005, -0.005, -0.004], [0.845, -2.452, 0.405], [-0.023, 0.095, -0.006], [-0.024, 0.076, -0.047], [0.007, 0.018, 0.005], [0.001, 0.003, -0.003], [-0.027, -0.013, 0.013], [0.0, -0.003, 0.002], [0.012, 0.0, 0.01], [0.007, 0.002, 0.006], [-0.011, 0.011, 0.033], [-0.024, -0.005, 0.03], [-0.004, -0.001, 0.007]]}

C#C[C@H]1C[C@H]1CC(C)=O

{"atoms": ["C", "C", "C", "C", "C", "C", "C", "C", "O", "H", "H", "H", "H", "H", "H", "H", "H", "H", "H"],
 "positions": [[-2.197, -0.688, 1.512], [-1.176, -0.056, 1.634], [0.045, 0.692, 1.756], [1.351, -0.049, 1.967], [1.079, 0.61, 0.652], [0.78, -0.224, -0.557], [-0.074, 0.507, -1.575], [-0.719, -0.349, -2.633], [-0.219, 1.708, -1.539], [-3.101, -1.237, 1.422], [-0.053, 1.65, 2.243], [2.069, 0.401, 2.635], [1.295, -0.996, 2.005], [1.589, 1.54, 0.452], [0.279, -1.153, -0.277], [1.706, -0.516, -1.063], [0.009, -1.033, -3.07], [-1.157, 0.277, -3.404], [-1.497, -0.955, -2.168]],
 "forces": [[0.0, -0.003, -0.005], [-0.011, -0.022, 0.006], [0.066, 0.054, -0.02], [0.402, 6.565, -0.22], [-0.024, 0.07, 0.024], [0.033, 0.002, -0.004], [0.009, -0.022, 0.007], [0.003, 0.019, -0.01], [-0.003, 0.011, -0.007], [0.003, 0.003, 0.001], [-0.008, 0.009, -0.005], [-0.017, 0.079, -0.028], [-0.408, -6.74, 0.25], [-0.013, 0.001, 0.0], [-0.013, -0.011, -0.004], [-0.013, -0.002, 0.002], [-0.002, -0.003, 0.002], [-0.001, -0.004, 0.002], [-0.004, -0.004, 0.007]]}